Geometry, computed (isolated molecules, Å, at the energy minimum)

20
C5H10N4O
N -1.4212 2.0142 -0.6615
H -0.0120 -2.6387 -0.5089
N -0.1259 -0.7950 0.4636
N -0.4532 1.3038 -2.5197
H -1.0187 -2.6163 0.9420
H 0.7490 -2.6313 1.0965
H -0.4187 0.8174 1.7759
C 1.0718 -0.2855 -0.1764
C 0.9699 1.2047 -0.4996
N -2.2920 2.1194 -1.5566
H 1.2056 -0.8303 -1.1115
H -1.1918 -0.6864 2.2471
C -0.0945 -2.2460 0.5028
C -0.2930 -0.2624 1.8047
H 1.8318 1.4987 -1.0959
O -1.7367 1.6811 -2.7528
C -0.2757 1.5060 -1.2503
H 0.9723 1.8063 0.4068
H 1.9708 -0.4553 0.4388
H 0.5622 -0.5043 2.4553

Structure: CN(C)CCc1nnon1

13
C4H5ClO3
H 0.6681 -0.9903 1.1638
H -0.4074 1.3603 -0.4790
C 0.8082 1.0069 2.0357
O -1.0162 -0.2247 -2.2627
H 1.8772 0.9507 2.2307
C -0.1435 0.3511 -0.2021
O -1.3061 -1.2747 -3.1950
C -0.4404 -0.7293 -1.1541
Cl 0.4333 2.7017 1.6631
C 0.4348 0.0493 0.9588
H -0.9681 -2.0470 -2.6938
H 0.2845 0.7580 2.9564
O -0.2245 -1.9117 -1.0219

Structure: O=C(/C=C/CCl)OO

13
C4H5ClO3
H -1.4816 0.9201 2.6030
C 0.6856 -0.1578 -1.2331
H 1.2930 0.0515 -2.1050
H -0.1601 -1.7905 -0.1092
O -1.1857 1.8536 2.6500
Cl 1.6838 -2.6363 -1.3159
O -1.0178 -0.2066 1.2331
C -0.4069 0.7481 0.8080
C 0.4011 0.8611 -0.4149
O -0.3961 1.9303 1.4573
H -0.4523 -1.8461 -1.8586
H 0.7767 1.8500 -0.6324
C 0.2603 -1.5775 -1.0824

Structure: O=C(/C=C\CCl)OO

18
C8H6ClNO2
C 0.6866 -0.8240 0.8350
H 1.0489 -1.2408 1.7647
H -1.7129 1.8028 3.6256
C -0.2640 0.2343 -1.5516
C -0.7826 0.6780 -0.3440
O 0.8293 -0.7090 -3.8425
H 1.9924 -2.0226 -0.3970
C 0.7340 -0.7269 -1.5406
H -1.5673 1.4159 -0.3502
C -1.4367 1.6697 2.5919
Cl -1.8643 3.0225 1.6181
C -0.8055 0.5636 2.1870
N 1.2854 -1.1937 -2.8177
C -0.3089 0.1620 0.8689
O 2.1668 -2.0395 -2.7776
H -0.5980 -0.1395 2.9856
C 1.2209 -1.2702 -0.3625
H -0.6241 0.6175 -2.4931

Structure: O=[N+]([O-])c1ccc(/C=C\Cl)cc1

25
C8H16O
H 0.8708 1.2748 1.3917
C 1.5801 -0.0620 -1.2239
H -2.1498 2.9131 1.9517
H -1.6402 -2.0377 0.4613
H 0.6356 -1.0431 1.3702
H -1.6286 -0.6547 -0.6063
C -0.2664 -0.5055 1.0656
H 2.2670 0.3452 -1.9672
C 0.6696 1.0667 -0.7390
C -0.0179 -2.0737 -0.9260
H -1.5840 1.4095 2.6958
C -1.3061 2.2335 2.0329
C 0.8156 -1.2156 -1.8721
C -0.9822 -1.3117 -0.0186
H 0.6533 -2.6592 -0.2899
H 1.1870 2.0250 -0.7910
H -0.4580 2.7650 2.4757
C 0.1206 0.9182 0.6732
O -1.0012 1.7951 0.7308
H -0.1878 1.1484 -1.4108
H -0.5793 -2.7950 -1.5238
H 1.5230 -1.8660 -2.3912
H 2.2055 -0.4330 -0.4062
H -0.8891 -0.4430 1.9592
H 0.1624 -0.7943 -2.6420

Structure: COC1CCCCCC1

21
C5H14Si2
C -0.2171 -0.3298 -0.8763
H 2.1639 1.7712 -0.1380
H 1.5528 -1.4888 2.5163
Si -2.2675 -0.1602 -2.8177
H 0.0503 -2.1332 1.8523
C -0.3583 1.0965 1.8138
C 0.9889 -1.6415 1.5945
C -1.4243 0.1731 -1.1969
H 0.2702 -0.9618 -1.6200
H 2.8915 0.9775 1.2603
H 0.1548 1.2915 2.7566
Si 0.6812 -0.0130 0.7320
H 1.5615 -2.3227 0.9636
H -1.3849 -1.0110 -3.6405
C 2.3156 0.8077 0.3493
H -1.3201 0.6392 2.0485
H -1.9256 0.8071 -0.4674
H -3.5587 -0.8491 -2.6120
H -2.5452 1.1000 -3.5378
H -0.5490 2.0579 1.3352
H 2.9200 0.1893 -0.3159

Structure: C[Si](C)(C)/C=C/[SiH3]